Geometry, calculated (isolated molecules, Å, at the energy minimum)

13
C4H6N2O
C 0.0752 0.7673 -0.4823
H -0.1600 1.1491 -1.4736
H -0.9807 -0.0963 1.1951
H 2.2044 -0.4476 2.1466
C -1.8703 -0.7676 -0.5692
H 1.2326 -0.8526 -1.5331
N 1.8290 -0.7557 0.3510
H -1.9096 1.1162 0.3156
N -2.3627 -1.5944 -1.2098
C 1.0881 -0.3303 -0.5973
H 0.4920 1.5770 0.1132
O 1.5746 -0.0523 1.5406
C -1.2126 0.2870 0.2033

Structure: N#CCC/C=N\O

23
C10H8N2O3
N 1.0825 -1.9303 0.7653
C -3.0404 0.7546 -3.2833
H 0.0979 -2.1280 -1.5730
C -0.7479 0.9191 -0.3623
C -1.7231 1.2695 -1.2846
O 0.0693 0.5575 2.9501
C 1.2095 0.7036 2.6016
O 2.1588 1.2419 3.3873
O 2.0610 -2.1562 1.7344
C -0.0876 -0.3068 -0.4593
H 2.0503 -3.1124 1.8191
C -2.0414 0.3921 -2.3204
H 1.7288 1.4615 4.2238
C -0.4166 -1.1818 -1.4994
H -2.2417 2.2133 -1.2028
C -1.3859 -0.8377 -2.4253
C 1.7548 0.3683 1.2353
H 2.7817 0.0286 1.3418
H 1.7661 1.2910 0.6548
C 0.9351 -0.6773 0.5371
N -3.8455 1.0484 -4.0624
H -1.6367 -1.5089 -3.2335
H -0.5287 1.5901 0.4557

Structure: N#Cc1ccc(/C(CC(=O)O)=N/O)cc1

30
C13H14N2O
C 1.0782 -0.4217 -2.4594
C 0.0940 1.3641 0.8351
H -3.6785 1.0330 2.9002
H 1.8319 -1.7640 -3.9491
C 1.6654 -0.9371 -0.1837
C 0.2625 1.0871 -0.6306
H -0.1710 2.4106 0.9668
C 2.4363 -2.3492 -1.9724
O -0.9449 2.9127 -1.0686
H 1.0437 1.2014 1.3479
H -0.7339 -0.5668 1.3492
C -2.8719 0.4362 2.4824
C 1.7826 -1.5273 -2.8964
H -2.6200 1.7499 0.7470
C -0.9886 0.4904 1.4522
N -0.2350 1.8163 -1.5642
H -0.9679 0.2037 3.7047
C -1.4265 0.7807 2.9044
C 3.1659 -3.4979 -2.4238
C -2.4568 0.7079 1.0197
H -1.3270 1.8440 3.1263
H -2.8600 0.0665 0.2391
H 0.5714 0.2143 -3.1684
C 1.0112 -0.1055 -1.0950
H 2.8805 -2.6860 0.0983
N 3.7540 -4.4266 -2.7893
H -1.2119 3.3570 -1.8761
H -3.0876 -0.6187 2.6438
C 2.3748 -2.0508 -0.6139
H 1.6293 -0.7241 0.8738

Structure: N#Cc1ccc(/C(CC2CCC2)=N/O)cc1

23
C10H9ClN2O
C 2.8093 -0.3754 -1.1496
C 1.6587 0.0158 -1.8308
H 1.7173 0.2801 -2.8762
C -0.9310 -0.1995 0.9059
N -0.8627 -0.1322 2.1868
C 0.3626 -0.2713 0.1938
H 3.6343 -1.0266 0.7234
H -2.9294 1.7044 0.9578
C 1.5263 -0.6634 0.8669
H -2.0056 1.8725 -0.5455
H -1.9264 -0.0223 3.7029
Cl -4.2387 1.2927 -0.9466
O -2.1306 -0.0513 2.7652
C 4.0655 -0.4326 -1.8388
C -2.7221 1.2569 -0.0084
H -2.1105 -0.6366 -0.8246
H -0.4385 0.3677 -1.7026
H 1.4643 -0.9287 1.9113
H -2.9747 -0.7417 0.7070
N 5.0806 -0.4789 -2.3944
C -2.2316 -0.1736 0.1520
C 0.4442 0.0612 -1.1600
C 2.7389 -0.7171 0.2045

Structure: N#Cc1ccc(/C(CCCl)=N/O)cc1

23
C10H9ClN2O
C 1.9159 -0.4242 -1.9801
H 0.5216 2.1173 0.3938
N -0.1277 -0.6422 5.2617
C -0.3928 0.4383 -1.5061
H -3.2829 0.2303 -2.1761
H 1.3543 1.6149 -1.8427
C -0.1836 -0.4580 4.1197
H 2.1263 -0.5588 -0.9224
C -0.7799 -1.2110 1.8648
C -0.8445 -0.9864 0.4988
Cl 1.2990 -1.9882 -2.5796
H 0.7068 0.8062 -3.2754
H 0.6201 1.7294 2.8329
N -1.4397 0.4190 -2.2415
H 2.8424 -0.2261 -2.5094
O -2.6034 0.1894 -1.4991
C -0.3753 0.2123 -0.0403
C 0.1602 1.1845 0.8049
C 0.2172 0.9737 2.1748
H -1.2541 -1.7395 -0.1577
C 0.9072 0.6871 -2.2127
H -1.1367 -2.1390 2.2867
C -0.2503 -0.2290 2.7049

Structure: N#Cc1ccc(/C(CCCl)=N\O)cc1

23
C10H9FN2O
C -1.1579 1.9701 -0.9712
N -0.6289 5.3762 -1.5927
H 1.8466 3.3535 -0.2097
H 0.5903 -3.0390 -0.3977
H -1.6876 -0.0743 -0.6586
C -1.2092 -2.8003 0.6902
C -0.1304 -2.2417 -0.2144
C 1.3258 1.2945 0.0885
C -0.9044 0.6640 -0.5767
N 1.5107 -1.2150 1.2872
C -0.4215 4.2878 -1.2549
H -0.8194 -3.0269 1.6790
H -1.6527 -3.6927 0.2521
H -2.1211 2.2419 -1.3772
H -0.5697 -1.9569 -1.1685
C 0.3362 0.3131 -0.0411
C 0.6041 -1.0761 0.3887
F -2.2270 -1.8635 0.8413
H 2.2869 1.0205 0.4964
H 2.4041 -2.5102 2.2718
C 1.0806 2.5981 -0.3049
O 1.7098 -2.5624 1.6111
C -0.1652 2.9395 -0.8386

Structure: N#Cc1ccc(/C(CCF)=N/O)cc1